Reaction enthalpies from bond strengths, calculated (isolated molecules, 298.15 K, bond dissociation enthalpies in kJ/mol, from a machine-learned potential, ±1.8 kJ/mol):

CN(C)CN + N -> CN(C)C(N)N + [H][H]: ΔH 49.3 kJ/mol
  broken: C-H in CN(C)CN 385.6, N-H in N 448.6
  formed: C-N in CN(C)C(N)N 349.5, H-H in [H][H] 435.4